Bond strengths, computed (gas phase, 298.15 K, ±2 kJ/mol)

**N=C(Cc1ccc(C(F)(F)F)cc1)OCBr**

bond: radicals formed, bond dissociation enthalpy (kJ/mol)
- C-Br: [CH2]OC(=N)Cc1ccc(C(F)(F)F)cc1 + [Br], 287
- C-O: N=C([O])Cc1ccc(C(F)(F)F)cc1 + [CH2]Br, 332
- C-C: N=[C]OCBr + [CH2]c1ccc(C(F)(F)F)cc1, 352
- C-H: N=C([CH]c1ccc(C(F)(F)F)cc1)OCBr + [H], 367
- C-O: N=[C]Cc1ccc(C(F)(F)F)cc1 + [O]CBr, 404
- C-C: [CH2]C(=N)OCBr + FC(F)(F)c1cc[c]cc1, 415
- C-H: N=C(Cc1ccc(C(F)(F)F)cc1)O[CH]Br + [H], 416
- N-H: [N]=C(Cc1ccc(C(F)(F)F)cc1)OCBr + [H], 423
- C-C: N=C(Cc1cc[c]cc1)OCBr + F[C](F)F, 462
- C-H: N=C(Cc1[c]cc(C(F)(F)F)cc1)OCBr + [H], 476
- C-H: N=C(Cc1c[c]c(C(F)(F)F)cc1)OCBr + [H], 478
- C-F: N=C(Cc1ccc([C](F)F)cc1)OCBr + [F], 504

**N=C(Cc1ccc(C(F)(F)F)cc1)OCS**

- C-S: [CH2]OC(=N)Cc1ccc(C(F)(F)F)cc1 + [SH], 314
- C-O: N=C([O])Cc1ccc(C(F)(F)F)cc1 + [CH2]S, 317
- C-C: N=[C]OCS + [CH2]c1ccc(C(F)(F)F)cc1, 349
- S-H: N=C(Cc1ccc(C(F)(F)F)cc1)OC[S] + [H], 367
- C-H: N=C([CH]c1ccc(C(F)(F)F)cc1)OCS + [H], 368
- C-H: N=C(Cc1ccc(C(F)(F)F)cc1)O[CH]S + [H], 408
- C-C: [CH2]C(=N)OCS + FC(F)(F)c1cc[c]cc1, 409
- C-O: N=[C]Cc1ccc(C(F)(F)F)cc1 + [O]CS, 416
- N-H: [N]=C(Cc1ccc(C(F)(F)F)cc1)OCS + [H], 421
- C-C: N=C(Cc1cc[c]cc1)OCS + F[C](F)F, 462
- C-H: N=C(Cc1[c]cc(C(F)(F)F)cc1)OCS + [H], 475
- C-H: N=C(Cc1c[c]c(C(F)(F)F)cc1)OCS + [H], 478
- C-F: N=C(Cc1ccc([C](F)F)cc1)OCS + [F], 498

**N=C(Cc1ccc(Cl)cc1)OCN**

- C-O: N=C([O])Cc1ccc(Cl)cc1 + [CH2]N, 334
- C-C: N=[C]OCN + [CH2]c1ccc(Cl)cc1, 334
- C-H: N=C([CH]c1ccc(Cl)cc1)OCN + [H], 359
- C-N: [CH2]OC(=N)Cc1ccc(Cl)cc1 + [NH2], 379
- C-Cl: N=C(Cc1cc[c]cc1)OCN + [Cl], 399
- C-C: [CH2]C(=N)OCN + Clc1cc[c]cc1, 404
- N-H: [N]=C(Cc1ccc(Cl)cc1)OCN + [H], 412
- C-H: N=C(Cc1ccc(Cl)cc1)O[CH]N + [H], 413
- C-O: N=[C]Cc1ccc(Cl)cc1 + NC[O], 414
- N-H: [NH]COC(=N)Cc1ccc(Cl)cc1 + [H], 433
- C-H: N=C(Cc1[c]cc(Cl)cc1)OCN + [H], 473
- C-H: N=C(Cc1c[c]c(Cl)cc1)OCN + [H], 477

**N=C(Cc1ccc(Cl)cc1)OCO**

- C-C: N=[C]OCO + [CH2]c1ccc(Cl)cc1, 350
- C-H: N=C([CH]c1ccc(Cl)cc1)OCO + [H], 360
- C-O: N=C([O])Cc1ccc(Cl)cc1 + [CH2]O, 363
- C-Cl: N=C(Cc1cc[c]cc1)OCO + [Cl], 405
- C-H: N=C(Cc1ccc(Cl)cc1)O[CH]O + [H], 408
- C-C: [CH2]C(=N)OCO + Clc1cc[c]cc1, 411
- C-O: N=[C]Cc1ccc(Cl)cc1 + [O]CO, 419
- N-H: [N]=C(Cc1ccc(Cl)cc1)OCO + [H], 422
- C-O: [CH2]OC(=N)Cc1ccc(Cl)cc1 + [OH], 427
- O-H: N=C(Cc1ccc(Cl)cc1)OC[O] + [H], 453
- C-H: N=C(Cc1[c]cc(Cl)cc1)OCO + [H], 473
- C-H: N=C(Cc1c[c]c(Cl)cc1)OCO + [H], 480

**N=C(Cc1ccc([N+](=O)[O-])cc1)OCCF**

- C-N: N=C(Cc1cc[c]cc1)OCCF + O=[N+][O-], 307
- C-O: N=C([O])Cc1ccc([N+](=O)[O-])cc1 + [CH2]CF, 339
- C-C: N=[C]OCCF + [CH2]c1ccc([N+](=O)[O-])cc1, 344
- C-H: N=C([CH]c1ccc([N+](=O)[O-])cc1)OCCF + [H], 366
- C-C: [CH2]OC(=N)Cc1ccc([N+](=O)[O-])cc1 + [CH2]F, 381
- C-H: N=C(Cc1ccc([N+](=O)[O-])cc1)O[CH]CF + [H], 408
- C-C: [CH2]C(=N)OCCF + O=[N+]([O-])c1cc[c]cc1, 409
- N-H: [N]=C(Cc1ccc([N+](=O)[O-])cc1)OCCF + [H], 415
- C-O: N=[C]Cc1ccc([N+](=O)[O-])cc1 + [O]CCF, 417
- C-H: N=C(Cc1ccc([N+](=O)[O-])cc1)OC[CH]F + [H], 419
- C-F: [CH2]COC(=N)Cc1ccc([N+](=O)[O-])cc1 + [F], 471
- C-H: N=C(Cc1[c]cc([N+](=O)[O-])cc1)OCCF + [H], 476
- C-H: N=C(Cc1c[c]c([N+](=O)[O-])cc1)OCCF + [H], 484

**N=C(Cc1ccccc1)OCO**

- C-C: N=[C]OCO + [CH2]c1ccccc1, 352
- C-O: N=C([O])Cc1ccccc1 + [CH2]O, 362
- C-H: N=C([CH]c1ccccc1)OCO + [H], 367
- C-H: N=C(Cc1ccccc1)O[CH]O + [H], 407
- C-C: [CH2]C(=N)OCO + [c]1ccccc1, 409
- C-O: N=[C]Cc1ccccc1 + [O]CO, 420
- N-H: [N]=C(Cc1ccccc1)OCO + [H], 424
- C-O: [CH2]OC(=N)Cc1ccccc1 + [OH], 427
- O-H: N=C(Cc1ccccc1)OC[O] + [H], 454
- C-H: N=C(Cc1c[c]ccc1)OCO + [H], 472
- C-H: N=C(Cc1[c]cccc1)OCO + [H], 472
- C-H: N=C(Cc1cc[c]cc1)OCO + [H], 473